Dissociation curves of C[C@@H](S)C#N and Oc1ccccc1, S···C (calculated, isolated molecules, molecules kept rigid in the shapes that they have in contact, zero with the same shapes far apart, ±0.4 kJ/mol)

distance (Å): energy (kJ/mol)
3.43: -27
3.63: -38
3.83: -41
4.03: -39
4.23: -35
4.53: -29
4.83: -23
5.33: -15
5.83: -9
6.83: -4
7.83: -2
9.83: -1